Calculated reaction enthalpies from bond strengths (isolated molecules, 298.15 K, bond dissociation enthalpies in kcal/mol, ±0.5 kcal/mol)

O=C(O)c1nc(CO)co1 + Br -> OCBr + O=C(O)c1ncco1; broken C-C in O=C(O)c1nc(CO)co1 107.6, Br-H in Br 87.2; formed C-Br in OCBr 68.7, C-H in O=C(O)c1ncco1 120.1; ΔH 194.8 - 188.8 = 6.0 kcal/mol